Computed geometry (gas phase, Å, at the energy minimum):

42
C14H24N2O2
C 0.93 -3.34 -0.03
H -1.18 -3.68 -0.03
H 1.75 -3.34 -0.75
H -0.16 4.73 0.53
C 0.46 0.55 0.25
N -1.25 1.76 1.81
C 0.43 3.00 -0.57
C -0.77 -1.24 -1.08
N -0.60 -2.54 -1.73
H 1.46 0.79 0.61
C -0.49 3.69 0.42
C 0.17 1.52 -0.89
O 3.15 -1.17 0.82
H -1.38 1.94 -2.35
H -2.10 -0.46 -2.57
H -1.42 -2.74 -2.28
H -0.31 -4.55 -1.30
H 1.32 -0.87 -1.11
H -2.08 1.84 1.23
C -0.37 -3.60 -0.77
O 2.24 -2.22 2.58
H 0.92 1.28 -1.65
C -1.18 1.22 -1.55
H 0.11 -2.01 1.44
H -1.51 3.74 0.03
H -1.99 1.30 -0.83
H 0.09 0.29 2.35
H -1.25 -0.22 1.37
H 3.13 -2.06 2.90
H 0.48 2.85 2.17
H -1.58 -1.28 -0.34
H -0.40 -0.24 -2.93
H 1.45 3.07 -0.20
C 0.87 -1.96 0.66
C -1.14 -0.20 -2.13
C -0.54 3.03 1.79
C 2.20 -1.71 1.32
H 1.12 -4.12 0.71
H -1.02 3.71 2.50
C 0.53 -0.87 -0.36
C -0.50 0.57 1.48
H 0.40 3.55 -1.52

Structure: O=C(O)[C@@H]1CCN[C@@H]2CC[C@H]3CCCNC[C@H]3[C@H]21